Effects of one substituent, calculated (gas phase, 298.15 K, ±0.5 kcal/mol)

Bond dissociation enthalpy:

substituent    molecule               product                         bond dissociation enthalpy (kcal/mol)
carboxy        CC(C)(C)CCC(=O)O       CC(C)(C)[CH]CC(=O)O + [H]       99.7
dimethylamino  CN(C)CCC(C)(C)C        CN(C)C[CH]C(C)(C)C + [H]        98.3
nitrosooxy     CC(C)(C)CCON=O         CC(C)(C)[CH]CON=O + [H]         99.4
benzyl         CC(C)(C)CCCc1ccccc1    CC(C)(C)[CH]CCc1ccccc1 + [H]    99.2
H              CCC(C)(C)C             C[CH]C(C)(C)C + [H]             99.1
cyano          CC(C)(C)CCC#N          CC(C)(C)[CH]CC#N + [H]          100.4
sulfooxy       CC(C)(C)CCOS(=O)(=O)O  CC(C)(C)[CH]COS(=O)(=O)O + [H]  100.2
bromo          CC(C)(C)CCBr           CC(C)(C)[CH]CBr + [H]           95.6
acetoxy        CC(=O)OCCC(C)(C)C      CC(=O)OC[CH]C(C)(C)C + [H]      99.3
allyl          C=CCCCC(C)(C)C         C=CCC[CH]C(C)(C)C + [H]         99.3
amino          CC(C)(C)CCN            CC(C)(C)[CH]CN + [H]            99.6
2-oxopropyl    CC(=O)CCCC(C)(C)C      CC(=O)CC[CH]C(C)(C)C + [H]      99.3

Deprotonation enthalpy:

substituent      molecule                   product                       deprotonation enthalpy (kcal/mol)
benzyl           COCOC(=O)C(N)Cc1ccccc1     COCOC(=O)[C-](N)Cc1ccccc1     361.5
mercapto         COCOC(=O)C(N)S             COCOC(=O)[C-](N)S             356.5
acetoxy          COCOC(=O)C(N)OC(C)=O       COCOC(=O)[C-](N)OC(C)=O       362.0
isopropyl        COCOC(=O)C(N)C(C)C         COCOC(=O)[C-](N)C(C)C         365.3
acetamido        COCOC(=O)C(N)NC(C)=O       COCOC(=O)[C-](N)NC(C)=O       354.7
methyl           COCOC(=O)C(C)N             COCOC(=O)[C-](C)N             369.4
chloro           COCOC(=O)C(N)Cl            COCOC(=O)[C-](N)Cl            362.2
methoxycarbonyl  COCOC(=O)C(N)C(=O)OC       COCOC(=O)[C-](N)C(=O)OC       345.4
cyclopropyl      COCOC(=O)C(N)C1CC1         COCOC(=O)[C-](N)C1CC1         363.8
phenyl           COCOC(=O)C(N)c1ccccc1      COCOC(=O)[C-](N)c1ccccc1      352.1
nitro            COCOC(=O)C(N)[N+](=O)[O-]  COCOC(=O)[C-](N)[N+](=O)[O-]  337.8
acetyl           COCOC(=O)C(N)C(C)=O        COCOC(=O)[C-](N)C(C)=O        340.6

Proton affinity:

substituent     molecule                       product                            proton affinity (kcal/mol)
propynyl        CC#Cc1cc(CC(=O)O)on1           CC#Cc1cc(CC(=O)O)o[nH+]1           214.0
chloromethyl    O=C(O)Cc1cc(CCl)no1            O=C(O)Cc1cc(CCl)[nH+]o1            207.9
2-furyl         O=C(O)Cc1cc(-c2ccco2)no1       O=C(O)Cc1cc(-c2ccco2)[nH+]o1       215.9
aminomethyl     NCc1cc(CC(=O)O)on1             NCc1cc(CC(=O)O)o[nH+]1             217.9
4-chlorophenyl  O=C(O)Cc1cc(-c2ccc(Cl)cc2)no1  O=C(O)Cc1cc(-c2ccc(Cl)cc2)[nH+]o1  212.9
H               O=C(O)Cc1ccno1                 O=C(O)Cc1cc[nH+]o1                 207.1